Distorted molecules: calculated positions (Å), relaxed positions (Å), forces (eV/Å, ±0.009) and work on the way back, half of force times distance (eV); atoms in the order of the SMILES, hydrogens last

# CO[C@H]1O[C@@H]1CC(C)=O

C1: at (2.509, 1.835, -1.143); relaxed (2.509, 1.835, -1.143); force (-0.018, -0.035, 0.007); work (0.000)
O2: at (1.120, 2.018, -0.900); relaxed (1.120, 2.018, -0.900); force (0.032, 0.128, 0.007); work (0.000)
C3: at (0.515, 0.847, -0.544); relaxed (0.515, 0.847, -0.544); force (-0.477, 2.762, 2.378); work (0.000)
O4: at (0.641, 0.456, 0.826); relaxed (0.641, 0.456, 0.826); force (-0.015, -0.006, 0.064); work (0.000)
C5: at (-0.636, 0.921, 0.337); relaxed (-0.636, 0.921, 0.337); force (0.031, 0.012, 0.027); work (0.000)
C6: at (-1.759, -0.084, 0.337); relaxed (-1.759, -0.084, 0.337); force (-0.039, 0.006, -0.008); work (0.000)
C7: at (-1.255, -1.478, 0.002); relaxed (-1.255, -1.478, 0.002); force (0.020, 0.011, -0.024); work (0.000)
C8: at (-0.968, -2.390, 1.158); relaxed (-0.968, -2.390, 1.158); force (-0.016, -0.018, 0.030); work (0.000)
O9: at (-1.069, -1.803, -1.150); relaxed (-1.069, -1.803, -1.150); force (0.007, 0.014, 0.010); work (0.000)
H10: at (3.018, 1.516, -0.232); relaxed (3.018, 1.516, -0.232); force (-0.004, 0.009, -0.009); work (0.000)
H11: at (2.902, 2.793, -1.466); relaxed (2.902, 2.793, -1.466); force (-0.003, 0.006, -0.003); work (0.000)
H12: at (2.667, 1.092, -1.927); relaxed (2.667, 1.092, -1.927); force (0.019, 0.006, -0.002); work (0.000)
H13: at (0.628, 0.095, -1.190); relaxed (0.637, 0.029, -1.246); force (0.436, -2.909, -2.469); work (0.167)
H14: at (-0.894, 1.912, 0.690); relaxed (-0.894, 1.912, 0.690); force (0.005, 0.011, 0.005); work (0.000)
H15: at (-2.495, 0.208, -0.413); relaxed (-2.495, 0.208, -0.413); force (0.011, -0.005, 0.015); work (0.000)
H16: at (-2.237, -0.078, 1.318); relaxed (-2.237, -0.078, 1.318); force (0.002, 0.000, -0.005); work (0.000)
H17: at (-0.227, -1.913, 1.801); relaxed (-0.227, -1.913, 1.801); force (-0.009, -0.002, -0.008); work (0.000)
H18: at (-1.872, -2.535, 1.752); relaxed (-1.872, -2.535, 1.752); force (0.020, 0.000, -0.014); work (0.000)
H19: at (-0.599, -3.346, 0.800); relaxed (-0.599, -3.346, 0.800); force (-0.001, 0.010, 0.002); work (0.000)

Sum of the work: 0.167 eV. Energy above the relaxed shape: 0.154 eV

# C=C(/C=C/B(O)O)C1CCC1

C1: at (-0.710, 1.948, -1.385); relaxed (-0.710, 1.948, -1.385); force (0.008, 0.018, -0.012); work (0.000)
C2: at (-0.266, 0.845, -0.763); relaxed (-0.266, 0.845, -0.763); force (-0.011, -0.016, 0.005); work (0.000)
C3: at (1.158, 0.736, -0.446); relaxed (1.158, 0.736, -0.446); force (0.029, 0.056, -0.008); work (0.000)
C4: at (1.769, -0.332, 0.100); relaxed (1.769, -0.332, 0.100); force (0.204, 0.256, -0.075); work (0.000)
B5: at (3.293, -0.355, 0.381); relaxed (3.293, -0.355, 0.381); force (1.583, 0.940, -0.073); work (0.000)
O6: at (3.828, -1.500, 0.908); relaxed (3.828, -1.500, 0.908); force (-0.161, -0.089, 0.016); work (0.000)
O7: at (4.142, 0.756, 0.114); relaxed (4.029, 0.763, 0.093); force (-10.524, -0.230, -1.660); work (0.611)
C8: at (-1.169, -0.283, -0.380); relaxed (-1.169, -0.283, -0.380); force (-0.014, 0.003, 0.004); work (0.000)
C9: at (-1.438, -0.555, 1.126); relaxed (-1.438, -0.555, 1.126); force (-0.003, -0.039, -0.028); work (0.000)
C10: at (-2.870, -0.976, 0.736); relaxed (-2.870, -0.976, 0.736); force (-0.012, -0.014, 0.016); work (0.000)
C11: at (-2.697, -0.174, -0.571); relaxed (-2.697, -0.174, -0.571); force (0.005, 0.002, 0.000); work (0.000)
H12: at (-0.028, 2.748, -1.642); relaxed (-0.028, 2.748, -1.642); force (-0.005, -0.009, 0.005); work (0.000)
H13: at (-1.748, 2.073, -1.658); relaxed (-1.748, 2.073, -1.658); force (0.007, -0.003, 0.004); work (0.000)
H14: at (1.760, 1.607, -0.689); relaxed (1.760, 1.607, -0.689); force (-0.005, -0.020, 0.001); work (0.000)
H15: at (1.179, -1.209, 0.341); relaxed (1.179, -1.209, 0.341); force (0.067, -0.004, 0.021); work (0.000)
H16: at (4.771, -1.468, 1.074); relaxed (4.771, -1.468, 1.074); force (-0.066, 0.024, -0.028); work (0.000)
H17: at (4.967, 0.693, 0.273); relaxed (4.967, 0.693, 0.273); force (8.873, -0.917, 1.799); work (0.000)
H18: at (-0.815, -1.208, -0.843); relaxed (-0.815, -1.208, -0.843); force (0.001, 0.006, 0.000); work (0.000)
H19: at (-0.807, -1.278, 1.638); relaxed (-0.807, -1.278, 1.638); force (-0.002, -0.001, 0.005); work (0.000)
H20: at (-1.437, 0.381, 1.682); relaxed (-1.437, 0.381, 1.682); force (0.003, 0.029, 0.017); work (0.000)
H21: at (-3.683, -0.692, 1.401); relaxed (-3.683, -0.692, 1.401); force (0.012, -0.004, -0.009); work (0.000)
H22: at (-2.926, -2.046, 0.541); relaxed (-2.926, -2.046, 0.541); force (0.004, 0.013, 0.001); work (0.000)
H23: at (-3.035, 0.852, -0.432); relaxed (-3.035, 0.852, -0.432); force (0.003, 0.001, -0.002); work (0.000)
H24: at (-3.127, -0.572, -1.488); relaxed (-3.127, -0.572, -1.488); force (0.000, -0.002, -0.001); work (0.000)

Sum of the work: 0.611 eV. Energy above the relaxed shape: 0.542 eV

# O=CCOC(=O)C[C@H]1CO1

O1: at (2.571, 0.519, -1.850); relaxed (2.570, 0.514, -1.900); force (-1.217, 0.515, -2.740); work (0.068)
C2: at (1.776, 0.854, -2.743); relaxed (1.738, 0.846, -2.702); force (-0.627, 0.283, 5.359); work (0.121)
C3: at (0.321, 1.338, -2.276); relaxed (0.339, 1.278, -2.333); force (1.289, -2.951, -2.044); work (0.158)
O4: at (0.173, 1.301, -0.886); relaxed (0.133, 1.251, -0.935); force (-0.244, -1.621, -0.092); work (0.048)
C5: at (0.018, 0.003, -0.391); relaxed (0.002, 0.007, -0.420); force (-0.358, -1.996, -5.586); work (0.080)
O6: at (-0.095, -1.015, -1.160); relaxed (-0.065, -0.984, -1.096); force (0.549, 4.139, 3.276); work (0.177)
C7: at (-0.035, 0.046, 1.036); relaxed (-0.022, 0.051, 1.083); force (2.394, -0.299, 1.741); work (0.056)
C8: at (-0.580, -1.178, 1.604); relaxed (-0.633, -1.185, 1.666); force (-1.482, -2.128, 0.549); work (0.064)
C9: at (-1.288, -1.156, 2.860); relaxed (-1.299, -1.140, 2.964); force (-0.328, 0.412, 2.946); work (0.158)
O10: at (-2.078, -1.217, 1.699); relaxed (-2.059, -1.180, 1.753); force (1.061, 0.236, -0.329); work (0.006)
H11: at (1.937, 0.887, -3.785); relaxed (1.951, 0.867, -3.785); force (0.652, -0.198, -1.407); work (0.007)
H12: at (0.173, 2.308, -2.652); relaxed (0.188, 2.309, -2.651); force (-0.375, 1.319, -0.140); work (-0.002)
H13: at (-0.333, 0.593, -2.860); relaxed (-0.374, 0.637, -2.854); force (0.401, 1.131, 1.186); work (0.020)
H14: at (1.029, 0.153, 1.417); relaxed (1.016, 0.156, 1.406); force (-0.807, -0.225, -0.597); work (0.008)
H15: at (-0.470, 0.945, 1.398); relaxed (-0.561, 0.937, 1.411); force (-0.854, 0.579, 0.178); work (0.038)
H16: at (-0.182, -2.182, 1.333); relaxed (-0.217, -2.125, 1.325); force (-0.145, 1.195, -0.189); work (0.037)
H17: at (-1.324, -0.198, 3.504); relaxed (-1.348, -0.200, 3.499); force (-0.067, -1.371, -1.273); work (0.005)
H18: at (-1.330, -2.075, 3.512); relaxed (-1.354, -2.036, 3.568); force (0.157, 0.979, -0.837); work (-0.006)

Sum of the work: 1.042 eV. Energy above the relaxed shape: 1.074 eV

# O=C(/C=C(/O)c1ccco1)CB(O)O

O1: at (-0.431, -0.855, -0.581); relaxed (-0.461, -0.969, -0.545); force (-2.047, -0.999, 3.310); work (0.147)
C2: at (-0.884, -0.449, 0.544); relaxed (-0.865, -0.353, 0.434); force (1.303, 3.113, -4.193); work (0.392)
C3: at (-0.648, 1.082, 0.682); relaxed (-0.527, 1.054, 0.679); force (9.420, -7.441, -9.908); work (0.689)
C4: at (0.448, 1.727, 0.218); relaxed (0.509, 1.728, 0.134); force (1.007, 4.137, -2.810); work (0.151)
O5: at (0.565, 3.247, 0.154); relaxed (0.617, 3.077, 0.226); force (-2.529, -2.783, 2.079); work (0.246)
C6: at (1.641, 1.273, -0.588); relaxed (1.655, 1.178, -0.563); force (-0.434, -2.841, 1.931); work (0.156)
C7: at (2.472, 1.652, -1.639); relaxed (2.445, 1.718, -1.533); force (-3.479, 4.875, 1.301); work (0.277)
C8: at (3.403, 0.749, -1.970); relaxed (3.434, 0.735, -1.827); force (4.717, -6.659, 0.663); work (0.167)
C9: at (3.251, -0.376, -1.107); relaxed (3.176, -0.311, -0.999); force (-6.503, 11.196, -2.357); work (0.480)
O10: at (1.967, 0.063, -0.038); relaxed (2.103, -0.055, -0.218); force (3.806, -0.164, -4.196); work (0.646)
C11: at (-1.861, -1.057, 1.551); relaxed (-1.780, -1.017, 1.434); force (-4.889, 5.972, -7.734); work (0.374)
B12: at (-2.875, -2.034, 0.714); relaxed (-2.830, -2.016, 0.786); force (-0.898, 1.245, 4.033); work (0.136)
O13: at (-4.014, -2.192, 1.620); relaxed (-3.971, -2.279, 1.483); force (2.373, -0.206, -2.743); work (0.248)
O14: at (-2.621, -2.621, -0.457); relaxed (-2.607, -2.618, -0.405); force (-0.093, 0.785, -0.479); work (-0.012)
H15: at (-1.111, 1.395, 1.333); relaxed (-1.203, 1.606, 1.321); force (-8.689, 6.651, 11.299); work (1.034)
H16: at (-0.261, 3.551, 0.657); relaxed (-0.218, 3.431, 0.547); force (1.744, -0.352, -1.144); work (0.122)
H17: at (2.399, 2.708, -1.922); relaxed (2.320, 2.688, -1.977); force (0.072, -0.679, -0.550); work (0.019)
H18: at (4.411, 0.609, -2.665); relaxed (4.227, 0.795, -2.549); force (-3.177, 1.194, 1.538); work (0.493)
H19: at (3.558, -1.141, -0.719); relaxed (3.649, -1.263, -0.846); force (3.847, -8.310, 3.478); work (0.461)
H20: at (-1.286, -1.570, 2.044); relaxed (-1.130, -1.627, 2.072); force (5.522, -5.707, 6.192); work (0.680)
H21: at (-2.342, -0.185, 2.082); relaxed (-2.255, -0.294, 2.094); force (0.474, -1.433, -0.315); work (0.097)
H22: at (-4.511, -2.836, 1.138); relaxed (-4.520, -2.914, 1.018); force (-1.321, -0.793, -0.012); work (0.038)
H23: at (-1.924, -2.087, -0.927); relaxed (-1.765, -2.297, -0.767); force (-0.225, -0.802, 0.617); work (0.116)

Sum of the work: 7.156 eV. Energy above the relaxed shape: 7.432 eV

# C#CC[C@H]([SiH3])N=O

C1: at (0.173, -1.799, -2.181); relaxed (0.194, -1.819, -2.151); force (0.256, -0.889, -0.300); work (0.007)
C2: at (-0.197, -0.812, -1.611); relaxed (-0.196, -0.830, -1.583); force (-0.635, 1.207, 1.278); work (0.007)
C3: at (-0.640, 0.405, -0.843); relaxed (-0.632, 0.371, -0.878); force (-0.841, -3.426, 1.236); work (0.033)
C4: at (0.378, 0.786, 0.215); relaxed (0.356, 0.762, 0.220); force (-1.540, -0.642, 1.220); work (0.028)
Si5: at (0.411, -0.477, 1.680); relaxed (0.398, -0.442, 1.698); force (-0.321, 0.660, 0.319); work (0.017)
N6: at (0.050, 2.050, 0.871); relaxed (0.107, 2.087, 0.809); force (-0.536, 0.519, -0.399); work (0.007)
O7: at (-1.033, 2.515, 0.526); relaxed (-0.984, 2.546, 0.556); force (0.855, -0.339, 0.426); work (0.022)
H8: at (0.474, -2.729, -2.613); relaxed (0.527, -2.691, -2.656); force (-0.047, 0.316, -0.026); work (0.005)
H9: at (-1.703, 0.216, -0.357); relaxed (-1.624, 0.214, -0.453); force (2.172, 0.498, -1.120); work (0.139)
H10: at (-0.674, 1.146, -1.546); relaxed (-0.730, 1.200, -1.580); force (-0.655, 2.236, -1.600); work (0.106)
H11: at (1.391, 0.804, -0.088); relaxed (1.383, 0.808, -0.153); force (1.080, 0.306, -0.610); work (0.016)
H12: at (-0.987, -0.485, 2.220); relaxed (-0.967, -0.511, 2.251); force (0.425, -0.110, -0.106); work (0.004)
H13: at (1.373, 0.018, 2.708); relaxed (1.339, 0.067, 2.709); force (-0.241, -0.172, -0.248); work (0.000)
H14: at (0.813, -1.786, 1.172); relaxed (0.827, -1.762, 1.211); force (0.026, -0.162, -0.068); work (-0.003)

Sum of the work: 0.387 eV. Energy above the relaxed shape: 0.393 eV